# Effects of one substituent (computed, gas phase, 298.15 K, machine-learned potential, ±2 kJ/mol)

## Bond dissociation enthalpy

substituent: molecule; product; bond dissociation enthalpy (kJ/mol)
acetyl: CC(=O)c1ccc(C=O)[nH]1; CC(=O)c1c[c]c(C=O)[nH]1 + [H]; 501.0
methylthio: CSc1ccc(C=O)[nH]1; CSc1c[c]c(C=O)[nH]1 + [H]; 500.2
formyl: O=Cc1ccc(C=O)[nH]1; O=Cc1[c]cc(C=O)[nH]1 + [H]; 501.9
tert-butyl: CC(C)(C)c1ccc(C=O)[nH]1; CC(C)(C)c1c[c]c(C=O)[nH]1 + [H]; 499.9
isopropyl: CC(C)c1ccc(C=O)[nH]1; CC(C)c1c[c]c(C=O)[nH]1 + [H]; 500.0
methoxycarbonyl: COC(=O)c1ccc(C=O)[nH]1; COC(=O)c1c[c]c(C=O)[nH]1 + [H]; 501.5
methylsulfonyl: CS(=O)(=O)c1ccc(C=O)[nH]1; CS(=O)(=O)c1c[c]c(C=O)[nH]1 + [H]; 502.1
benzyl: O=Cc1ccc(Cc2ccccc2)[nH]1; O=Cc1[c]cc(Cc2ccccc2)[nH]1 + [H]; 499.6
chloro: O=Cc1ccc(Cl)[nH]1; O=Cc1[c]cc(Cl)[nH]1 + [H]; 501.3
hydroxy: O=Cc1ccc(O)[nH]1; O=Cc1[c]cc(O)[nH]1 + [H]; 500.4
phenyl: O=Cc1ccc(-c2ccccc2)[nH]1; O=Cc1[c]cc(-c2ccccc2)[nH]1 + [H]; 500.8
acetoxy: CC(=O)Oc1ccc(C=O)[nH]1; CC(=O)Oc1c[c]c(C=O)[nH]1 + [H]; 501.6
amino: Nc1ccc(C=O)[nH]1; Nc1c[c]c(C=O)[nH]1 + [H]; 499.9
carboxy: O=Cc1ccc(C(=O)O)[nH]1; O=Cc1[c]cc(C(=O)O)[nH]1 + [H]; 501.9
nitro: O=Cc1ccc([N+](=O)[O-])[nH]1; O=Cc1[c]cc([N+](=O)[O-])[nH]1 + [H]; 503.5
cyano: N#Cc1ccc(C=O)[nH]1; N#Cc1c[c]c(C=O)[nH]1 + [H]; 504.0
ethynyl: C#Cc1ccc(C=O)[nH]1; C#Cc1c[c]c(C=O)[nH]1 + [H]; 501.8
hydroxymethyl: O=Cc1ccc(CO)[nH]1; O=Cc1[c]cc(CO)[nH]1 + [H]; 500.7
fluoro: O=Cc1ccc(F)[nH]1; O=Cc1[c]cc(F)[nH]1 + [H]; 501.4
trifluoromethyl: O=Cc1ccc(C(F)(F)F)[nH]1; O=Cc1[c]cc(C(F)(F)F)[nH]1 + [H]; 503.2
mercapto: O=Cc1ccc(S)[nH]1; O=Cc1[c]cc(S)[nH]1 + [H]; 500.2
aminomethyl: NCc1ccc(C=O)[nH]1; NCc1c[c]c(C=O)[nH]1 + [H]; 499.6
ethyl: CCc1ccc(C=O)[nH]1; CCc1c[c]c(C=O)[nH]1 + [H]; 500.1
acetamido: CC(=O)Nc1ccc(C=O)[nH]1; CC(=O)Nc1c[c]c(C=O)[nH]1 + [H]; 501.4
methoxy: COc1ccc(C=O)[nH]1; COc1c[c]c(C=O)[nH]1 + [H]; 500.0
vinyl: C=Cc1ccc(C=O)[nH]1; C=Cc1c[c]c(C=O)[nH]1 + [H]; 501.3
cyclopropyl: O=Cc1ccc(C2CC2)[nH]1; O=Cc1[c]cc(C2CC2)[nH]1 + [H]; 499.9
H: O=Cc1ccc[nH]1; O=Cc1[c]cc[nH]1 + [H]; 500.9
bromo: O=Cc1ccc(Br)[nH]1; O=Cc1[c]cc(Br)[nH]1 + [H]; 500.9
methyl: Cc1ccc(C=O)[nH]1; Cc1c[c]c(C=O)[nH]1 + [H]; 500.3
dimethylamino: CN(C)c1ccc(C=O)[nH]1; CN(C)c1c[c]c(C=O)[nH]1 + [H]; 499.6

H: CC(=O)OC(C)COc1ccccc1; C[C]=O + CC([O])COc1ccccc1; 423.0
2-hydroxyethyl: CC(COc1ccccc1)OC(=O)CCCO; CC([O])COc1ccccc1 + O=[C]CCCO; 430.3
dihydroxyboryl: CC(COc1ccccc1)OC(=O)CB(O)O; CC([O])COc1ccccc1 + O=[C]CB(O)O; 432.9
formyl: CC(COc1ccccc1)OC(=O)CC=O; CC([O])COc1ccccc1 + O=[C]CC=O; 423.9
bromo: CC(COc1ccccc1)OC(=O)CBr; CC([O])COc1ccccc1 + O=[C]CBr; 413.8
trifluoromethyl: CC(COc1ccccc1)OC(=O)CC(F)(F)F; CC([O])COc1ccccc1 + O=[C]CC(F)(F)F; 426.3

## Deprotonation enthalpy

substituent: molecule; product; deprotonation enthalpy (kJ/mol)
benzyl: O=C(CCc1ccccc1)CCc1ccccc1; O=C([CH-]Cc1ccccc1)CCc1ccccc1; 1488.7
mercapto: O=C(CS)CCc1ccccc1; O=C([CH-]Cc1ccccc1)CS; 1474.9
aminomethyl: NCCC(=O)CCc1ccccc1; NCCC(=O)[CH-]Cc1ccccc1; 1491.4
trifluoromethyl: O=C(CCc1ccccc1)CC(F)(F)F; O=C([CH-]Cc1ccccc1)CC(F)(F)F; 1466.4
phenyl: O=C(CCc1ccccc1)Cc1ccccc1; O=C([CH-]Cc1ccccc1)Cc1ccccc1; 1497.2
isopropyl: CC(C)CC(=O)CCc1ccccc1; CC(C)CC(=O)[CH-]Cc1ccccc1; 1502.5
carbamoyl: NC(=O)CC(=O)CCc1ccccc1; NC(=O)CC(=O)[CH-]Cc1ccccc1; 1448.7
vinyl: C=CCC(=O)CCc1ccccc1; C=CCC(=O)[CH-]Cc1ccccc1; 1497.0
methoxycarbonyl: COC(=O)CC(=O)CCc1ccccc1; COC(=O)CC(=O)[CH-]Cc1ccccc1; 1481.5
amino: NCC(=O)CCc1ccccc1; NCC(=O)[CH-]Cc1ccccc1; 1494.8
ethyl: CCCC(=O)CCc1ccccc1; CCCC(=O)[CH-]Cc1ccccc1; 1507.7
bromo: O=C(CBr)CCc1ccccc1; O=C([CH-]Cc1ccccc1)CBr; 1469.7
fluoro: O=C(CF)CCc1ccccc1; O=C([CH-]Cc1ccccc1)CF; 1479.8
formyl: O=CCC(=O)CCc1ccccc1; O=CCC(=O)[CH-]Cc1ccccc1; 1467.5
methylsulfonyl: CS(=O)(=O)CC(=O)CCc1ccccc1; CS(=O)(=O)CC(=O)[CH-]Cc1ccccc1; 1447.0
hydroxy: O=C(CO)CCc1ccccc1; O=C([CH-]Cc1ccccc1)CO; 1476.4
acetyl: CC(=O)CC(=O)CCc1ccccc1; CC(=O)CC(=O)[CH-]Cc1ccccc1; 1470.4
cyclopropyl: O=C(CCc1ccccc1)CC1CC1; O=C([CH-]Cc1ccccc1)CC1CC1; 1504.1
ethynyl: C#CCC(=O)CCc1ccccc1; C#CCC(=O)[CH-]Cc1ccccc1; 1487.1
dimethylamino: CN(C)CC(=O)CCc1ccccc1; CN(C)CC(=O)[CH-]Cc1ccccc1; 1501.3
acetamido: CC(=O)NCC(=O)CCc1ccccc1; CC(=O)NCC(=O)[CH-]Cc1ccccc1; 1463.0
methylthio: CSCC(=O)CCc1ccccc1; CSCC(=O)[CH-]Cc1ccccc1; 1494.5
nitro: O=C(CCc1ccccc1)C[N+](=O)[O-]; O=C([CH-]Cc1ccccc1)C[N+](=O)[O-]; 1444.7
acetoxy: CC(=O)OCC(=O)CCc1ccccc1; CC(=O)OCC(=O)[CH-]Cc1ccccc1; 1483.9
H: CC(=O)CCc1ccccc1; CC(=O)[CH-]Cc1ccccc1; 1510.8
hydroxymethyl: O=C(CCO)CCc1ccccc1; O=C([CH-]Cc1ccccc1)CCO; 1465.6
tert-butyl: CC(C)(C)CC(=O)CCc1ccccc1; CC(C)(C)CC(=O)[CH-]Cc1ccccc1; 1500.8
methoxy: COCC(=O)CCc1ccccc1; COCC(=O)[CH-]Cc1ccccc1; 1496.6
chloro: O=C(CCl)CCc1ccccc1; O=C([CH-]Cc1ccccc1)CCl; 1470.1
cyano: N#CCC(=O)CCc1ccccc1; N#CCC(=O)[CH-]Cc1ccccc1; 1463.5
methyl: CCC(=O)CCc1ccccc1; CCC(=O)[CH-]Cc1ccccc1; 1509.4